## Computed conformers (isolated molecules, atoms numbered as in the SMILES, hydrogens last, ±0.004 eV)

### FC(F)c1ccc(CSc2ncnnc2OC(F)(F)F)cn1

| conformer | shape | ΔE (eV) |
| --- | --- | --- |
| 1 | F1-C2-C4-C5 -65°; C6-C7-C8-S9 -60°; C7-C8-S9-C10 -75°; C8-S9-C10-N11 -6°; N14-C15-O16-C17 1° | 0.000 |
| 2 | F1-C2-C4-C5 41°; C6-C7-C8-S9 -62°; C7-C8-S9-C10 -75°; C8-S9-C10-N11 -5°; N14-C15-O16-C17 2° | 0.001 |
| 3 | F1-C2-C4-C5 -44°; C6-C7-C8-S9 114°; C7-C8-S9-C10 -77°; C8-S9-C10-N11 -5°; N14-C15-O16-C17 0° | 0.013 |
| 4 | F1-C2-C4-C5 -54°; C6-C7-C8-S9 85°; C7-C8-S9-C10 -179°; C8-S9-C10-N11 0°; N14-C15-O16-C17 2° | 0.035 |

### O=C(N[C@H]1CNC[C@H](Cl)C1)[C@H]1CCCCSCC1

| conformer | shape | ΔE (eV) |
| --- | --- | --- |
| 1 | O1-C2-N3-C4 171°; C2-N3-C4-C5 161°; O1-C2-C11-C12 -31°; N3 on C4 axial; Cl9 on C8 equatorial | 0.000 |
| 2 | O1-C2-N3-C4 -2°; C2-N3-C4-C5 168°; O1-C2-C11-C12 -32°; N3 on C4 axial; Cl9 on C8 equatorial | 0.035 |
| 3 | O1-C2-N3-C4 0°; C2-N3-C4-C5 -64°; O1-C2-C11-C12 -8°; N3 on C4 equatorial; Cl9 on C8 axial | 0.038 |
| 4 | O1-C2-N3-C4 3°; C2-N3-C4-C5 -37°; O1-C2-C11-C12 -48°; N3 on C4 axial; Cl9 on C8 equatorial; hydrogen bond N6-H···O1 2.01 Å | 0.084 |
| 5 | O1-C2-N3-C4 8°; C2-N3-C4-C5 -54°; O1-C2-C11-C12 -96°; N3 on C4 axial; Cl9 on C8 equatorial; hydrogen bond N6-H···O1 2.06 Å | 0.084 |